# Reaction thermochemistry, calculated (isolated molecules, 298.15 K, machine-learned potential, ±3 kJ/mol)

reaction: heat of reaction (kJ/mol)
- N#CC(O)C[N+](=O)[O-] + ClCl = N#CC(O)(Cl)C[N+](=O)[O-] + Cl: -111
- N#CC(O)Cc1ccc([N+](=O)[O-])cc1 = N#CC(=O)Cc1ccc([N+](=O)[O-])cc1 + [H][H]: 88
- N#CCC(C#N)COc1ccccc1 + C = CCC#N + N#CCCOc1ccccc1: 4
- N#CCC(C#N)c1ccc(C(F)(F)F)cc1 + O = N#CC(CC(N)=O)c1ccc(C(F)(F)F)cc1: -88
- N#CCC(C#N)c1ccco1 + O = N#CC(CC(N)=O)c1ccco1: -85
- N#CCC(O)C#N + C = CC#N + N#CCCO: -12
- N#CCCC(F)(F)F + C = C#N + CCCC(F)(F)F: 30
- N#CCCC1CO1 + C = CC#N + CCC1CO1: 8